**Computed proton affinities (gas phase, 298.15 K, from a machine-learned potential, ±0.5 kcal/mol)**

**C=CCC(=O)C=CCC#N**

| ion formed | atom | proton affinity (kcal/mol) |
| --- | --- | --- |
| C=CCC(=[OH+])C=CCC#N | O | 203.0 |
| C=CCC(=O)C=CCC#[NH+] | N | 195.5 |

**OCCCCC(F)(F)F**

| ion formed | atom | proton affinity (kcal/mol) |
| --- | --- | --- |
| [OH2+]CCCCC(F)(F)F | O | 189.6 |